# Bond lengths and angles, calculated (isolated molecules, atoms numbered as in the SMILES, hydrogens last)

## CC(C)[C@H](CCO)c1ccccc1

bond,length (Å)
C1-C2,1.525
C2-C3,1.526
C2-C4,1.540
C4-C5,1.534
C5-C6,1.513
C6-O7,1.425
C4-C8,1.512
C8:C9,1.397
C9:C10,1.390
C10:C11,1.392
C11:C12,1.390
C12:C13,1.392
C13:C8,1.394
C1-H14,1.089
C1-H15,1.090
C1-H16,1.092
C2-H17,1.095
C3-H18,1.090
C3-H19,1.088
C3-H20,1.092
C4-H21,1.094
C5-H22,1.090
C5-H23,1.094
C6-H24,1.093
C6-H25,1.093
O7-H26,0.958
C9-H27,1.083
C10-H28,1.081
C11-H29,1.081
C12-H30,1.081
C13-H31,1.082

angle,value (degrees)
C1-C2-C3,109.4
C1-C2-C4,110.6
C3-C2-C4,112.0
C2-C4-C5,112.5
C2-C4-C8,111.7
C5-C4-C8,110.3
C4-C5-C6,113.2
C5-C6-O7,107.6
C4-C8-C9,121.0
C4-C8-C13,120.7
C9-C8-C13,118.3
C8-C9-C10,121.0
C9-C10-C11,120.2
C10-C11-C12,119.4

## CC(C)[C@H](c1ccccc1)C(F)F

bond,length (Å)
C1-C2,1.525
C2-C3,1.526
C2-C4,1.540
C4-C5,1.513
C5:C6,1.397
C6:C7,1.390
C7:C8,1.391
C8:C9,1.389
C9:C10,1.391
C4-C11,1.521
C11-F12,1.362
C11-F13,1.363
C10:C5,1.394
C1-H14,1.089
C1-H15,1.089
C1-H16,1.092
C2-H17,1.092
C3-H18,1.086
C3-H19,1.091
C3-H20,1.090
C4-H21,1.094
C6-H22,1.081
C7-H23,1.081
C8-H24,1.080
C9-H25,1.081
C10-H26,1.083
C11-H27,1.089

angle,value (degrees)
C1-C2-C3,109.8
C1-C2-C4,109.5
C3-C2-C4,113.0
C2-C4-C5,112.2
C2-C4-C11,114.1
C5-C4-C11,109.1
C4-C5-C6,121.0
C4-C5-C10,120.3
C6-C5-C10,118.7
C5-C6-C7,120.5
C6-C7-C8,120.3
C7-C8-C9,119.6
C8-C9-C10,120.0
C9-C10-C5,120.9

## CC(C)[C@H](c1ccccc1)[C@H]1CO1

bond,length (Å)
C1-C2,1.525
C2-C3,1.524
C2-C4,1.538
C4-C5,1.511
C5:C6,1.397
C6:C7,1.390
C7:C8,1.391
C8:C9,1.390
C9:C10,1.392
C4-C11,1.510
C11-C12,1.459
C12-O13,1.433
C10:C5,1.394
O13-C11,1.430
C1-H14,1.088
C1-H15,1.091
C1-H16,1.090
C2-H17,1.095
C3-H18,1.089
C3-H19,1.092
C3-H20,1.090
C4-H21,1.095
C6-H22,1.082
C7-H23,1.081
C8-H24,1.081
C9-H25,1.081
C10-H26,1.083
C11-H27,1.087
C12-H28,1.082
C12-H29,1.083

angle,value (degrees)
C1-C2-C3,110.3
C1-C2-C4,111.5
C3-C2-C4,110.8
C2-C4-C5,112.6
C2-C4-C11,112.0
C5-C4-C11,108.9
C4-C5-C6,120.8
C4-C5-C10,120.7
C6-C5-C10,118.4
C5-C6-C7,120.8
C6-C7-C8,120.2
C7-C8-C9,119.5
C8-C9-C10,120.1
C9-C10-C5,121.0